One bond to hydrogen stretched or pressed, calculated positions (Å) and forces (eV/Å, ±0.009). Atoms in the order of the SMILES, hydrogens last

molecule,bond,relaxed length (Å),length (Å),"force on H, away from its neighbour (eV/Å)",energy above the relaxed shape (eV)
CC(C)[C@H]1CC[C@@H](N)C1,C4–H17,1.09,1.31,-3.65,0.49
C(=C/c1ccncc1)/C=C/c1ccccc1,C15–H28,1.08,1.29,-4.17,0.55
COc1ccc([C@H]2CCC=C2C(F)F)cc1,C5–H21,1.08,1.30,-4.11,0.55
C=C/C=C(/C(=O)CCO)[Si](C)(C)C,C3–H17,1.09,1.00,3.77,0.15
O=C(Cc1cccs1)O/N=C\Cl,C3–H13,1.09,1.42,-4.60,1.01
C[C@H]1N[C@H]1C1CC1,C7–H17,1.08,0.95,6.77,0.39

CC(C)[C@H]1CC[C@@H](N)C1

{"atoms": ["C", "C", "C", "C", "C", "C", "C", "N", "C", "H", "H", "H", "H", "H", "H", "H", "H", "H", "H", "H", "H", "H", "H", "H", "H", "H"],
 "positions": [[-0.98, -2.46, -0.15], [-0.72, -1.22, 0.69], [-1.88, -0.99, 1.66], [-0.49, 0.01, -0.19], [-0.25, 1.31, 0.57], [0.45, 2.19, -0.46], [1.46, 1.24, -1.11], [2.64, 1.15, -0.24], [0.74, -0.12, -1.12], [-1.88, -2.33, -0.76], [-1.13, -3.34, 0.48], [-0.15, -2.67, -0.83], [0.19, -1.37, 1.27], [-1.69, -0.16, 2.33], [-2.05, -1.88, 2.26], [-2.8, -0.78, 1.11], [-1.56, 0.17, -0.93], [0.42, 1.13, 1.41], [-1.17, 1.76, 0.96], [0.94, 3.07, -0.03], [-0.27, 2.53, -1.21], [1.71, 1.57, -2.12], [3.29, 0.46, -0.61], [3.13, 2.03, -0.24], [0.44, -0.4, -2.13], [1.42, -0.89, -0.76]],
 "forces": [[0.0, -0.02, -0.02], [-0.26, 0.05, -0.18], [0.0, 0.0, 0.03], [-2.43, 0.35, -1.67], [-0.22, 0.03, -0.21], [0.01, 0.05, 0.0], [-0.03, 0.01, -0.01], [0.02, 0.02, 0.01], [-0.16, 0.05, -0.13], [0.03, 0.02, 0.03], [0.01, -0.01, 0.01], [-0.01, 0.0, 0.0], [0.02, 0.05, -0.03], [0.0, -0.01, -0.01], [0.01, 0.0, 0.01], [0.02, 0.0, -0.01], [2.96, -0.45, 2.08], [0.02, -0.05, 0.01], [0.02, 0.0, 0.02], [0.0, -0.03, 0.0], [0.0, -0.02, 0.02], [-0.01, -0.01, 0.01], [0.0, -0.01, 0.0], [-0.01, -0.02, 0.0], [0.02, 0.0, 0.02], [-0.02, -0.01, 0.03]]}

C(=C/c1ccncc1)/C=C/c1ccccc1

{"atoms": ["C", "C", "C", "C", "C", "N", "C", "C", "C", "C", "C", "C", "C", "C", "C", "C", "H", "H", "H", "H", "H", "H", "H", "H", "H", "H", "H", "H", "H"],
 "positions": [[-0.9, 0.32, -2.03], [-0.56, 1.55, -2.44], [0.3, 2.51, -1.72], [-0.01, 3.87, -1.73], [0.8, 4.76, -1.05], [1.9, 4.4, -0.37], [2.2, 3.11, -0.38], [1.45, 2.13, -1.03], [-0.58, -0.3, -0.77], [-0.91, -1.58, -0.48], [-0.66, -2.29, 0.77], [-1.03, -3.63, 0.86], [-0.81, -4.36, 2.03], [-0.2, -3.75, 3.12], [0.18, -2.41, 3.04], [-0.05, -1.69, 1.88], [-1.52, -0.27, -2.7], [-0.96, 1.91, -3.38], [-0.88, 4.23, -2.26], [0.57, 5.82, -1.04], [3.1, 2.83, 0.15], [1.78, 1.1, -1.02], [-0.07, 0.3, -0.02], [-1.42, -2.15, -1.25], [-1.51, -4.11, 0.01], [-1.11, -5.4, 2.08], [-0.02, -4.31, 4.02], [0.75, -1.84, 4.05], [0.25, -0.65, 1.84]],
 "forces": [[-0.01, -0.01, 0.01], [0.02, -0.01, 0.01], [-0.01, 0.01, -0.02], [0.02, 0.02, 0.03], [-0.03, -0.02, -0.03], [0.02, 0.01, 0.01], [-0.01, -0.01, -0.01], [0.01, 0.02, 0.02], [-0.01, 0.0, -0.03], [0.01, 0.02, 0.01], [-0.04, -0.11, 0.0], [0.01, 0.04, -0.03], [0.0, 0.02, -0.02], [0.1, 0.08, 0.21], [1.62, 1.63, 2.92], [0.12, 0.19, 0.16], [0.0, 0.0, 0.0], [0.0, 0.0, 0.0], [-0.01, 0.0, -0.01], [0.0, 0.0, 0.0], [0.01, 0.0, 0.0], [0.0, -0.01, 0.0], [0.0, 0.0, 0.01], [0.0, 0.0, 0.01], [0.0, 0.0, 0.0], [0.01, 0.02, 0.01], [0.0, -0.02, 0.01], [-1.82, -1.85, -3.27], [-0.01, -0.02, -0.01]]}

COc1ccc([C@H]2CCC=C2C(F)F)cc1

{"atoms": ["C", "O", "C", "C", "C", "C", "C", "C", "C", "C", "C", "C", "F", "F", "C", "C", "H", "H", "H", "H", "H", "H", "H", "H", "H", "H", "H", "H", "H", "H"],
 "positions": [[2.42, 3.65, -2.07], [2.29, 2.33, -2.55], [1.62, 1.45, -1.76], [1.07, 1.77, -0.52], [0.41, 0.79, 0.21], [0.28, -0.51, -0.27], [-0.45, -1.56, 0.54], [0.18, -1.85, 1.92], [-1.0, -2.16, 2.86], [-2.16, -1.49, 2.18], [-1.87, -1.18, 0.92], [-2.8, -0.6, -0.08], [-2.94, -1.46, -1.13], [-4.04, -0.41, 0.45], [0.83, -0.81, -1.51], [1.49, 0.16, -2.25], [2.97, 4.2, -2.83], [2.99, 3.68, -1.13], [1.45, 4.12, -1.92], [1.15, 2.77, -0.11], [-0.11, 1.11, 1.36], [-0.49, -2.47, -0.06], [0.69, -0.95, 2.26], [0.91, -2.65, 1.88], [-1.19, -3.23, 2.94], [-0.83, -1.79, 3.87], [-3.13, -1.34, 2.64], [-2.46, 0.35, -0.5], [0.73, -1.81, -1.91], [1.92, -0.07, -3.22]],
 "forces": [[0.0, 0.01, -0.01], [-0.03, -0.02, 0.03], [0.0, -0.04, -0.02], [-0.07, 0.13, 0.21], [-1.44, 0.87, 3.19], [-0.11, 0.02, 0.21], [-0.03, 0.01, 0.05], [0.03, -0.04, -0.02], [-0.01, 0.01, -0.01], [-0.01, -0.02, 0.03], [0.02, 0.01, -0.04], [0.0, 0.0, 0.03], [0.0, 0.0, -0.01], [-0.01, 0.0, 0.0], [0.01, 0.11, 0.04], [0.02, -0.04, -0.04], [0.0, -0.01, 0.01], [0.01, 0.01, 0.01], [-0.01, 0.01, 0.0], [0.01, 0.0, -0.01], [1.61, -1.01, -3.64], [0.0, -0.01, -0.01], [0.0, 0.0, 0.0], [-0.02, 0.02, 0.0], [-0.01, -0.01, 0.0], [0.0, 0.01, 0.01], [0.01, 0.0, -0.01], [0.01, 0.0, 0.0], [-0.01, -0.02, 0.01], [-0.01, 0.01, 0.02]]}

C=C/C=C(/C(=O)CCO)[Si](C)(C)C

{"atoms": ["C", "C", "C", "C", "C", "O", "C", "C", "O", "Si", "C", "C", "C", "H", "H", "H", "H", "H", "H", "H", "H", "H", "H", "H", "H", "H", "H", "H", "H", "H", "H"],
 "positions": [[3.17, 2.34, -0.36], [2.05, 1.66, -0.65], [1.32, 0.9, 0.35], [0.19, 0.19, 0.15], [-0.49, -0.36, 1.35], [-1.71, -0.34, 1.42], [0.34, -0.96, 2.48], [-0.53, -1.64, 3.52], [-1.35, -0.72, 4.21], [-0.68, -0.05, -1.52], [-1.94, -1.42, -1.39], [0.57, -0.61, -2.81], [-1.49, 1.55, -2.03], [3.69, 2.91, -1.11], [3.57, 2.35, 0.64], [1.67, 1.68, -1.66], [1.7, 0.97, 1.27], [1.05, -1.66, 2.04], [0.92, -0.17, 2.95], [-1.14, -2.41, 3.04], [0.1, -2.12, 4.27], [-1.96, -0.37, 3.55], [-1.49, -2.33, -1.0], [-2.77, -1.15, -0.74], [-2.33, -1.64, -2.39], [1.33, 0.13, -3.06], [1.09, -1.51, -2.47], [0.04, -0.86, -3.72], [-0.76, 2.37, -2.08], [-1.96, 1.46, -3.01], [-2.25, 1.83, -1.31]],
 "forces": [[0.0, 0.0, 0.0], [-0.05, -0.02, -0.08], [-1.32, -0.24, -3.28], [-0.06, -0.01, -0.14], [0.02, -0.01, 0.0], [-0.01, 0.01, 0.0], [-0.01, 0.02, -0.02], [0.03, 0.0, 0.03], [0.01, 0.0, 0.0], [0.0, 0.0, 0.03], [0.0, -0.02, -0.03], [0.01, 0.01, -0.01], [0.03, 0.0, 0.0], [0.0, 0.0, 0.0], [0.01, 0.0, 0.02], [0.0, 0.01, -0.03], [1.4, 0.24, 3.49], [0.0, 0.0, 0.0], [0.01, 0.0, -0.01], [-0.01, -0.01, 0.0], [-0.01, 0.01, 0.0], [-0.01, 0.0, -0.01], [-0.01, 0.01, -0.01], [0.0, 0.01, 0.0], [0.0, 0.0, 0.02], [-0.02, -0.01, 0.0], [0.0, 0.0, 0.01], [0.0, 0.0, 0.0], [-0.01, -0.01, 0.0], [-0.01, 0.0, -0.01], [-0.01, 0.01, 0.02]]}

O=C(Cc1cccs1)O/N=C\Cl

{"atoms": ["O", "C", "C", "C", "C", "C", "C", "S", "O", "N", "C", "Cl", "H", "H", "H", "H", "H", "H"],
 "positions": [[0.45, 1.6, 2.11], [0.73, 0.65, 1.46], [1.43, 0.63, 0.12], [0.46, 0.47, -1.01], [-0.01, 1.45, -1.84], [-0.93, 0.97, -2.8], [-1.16, -0.37, -2.67], [-0.25, -1.05, -1.39], [0.43, -0.66, 1.8], [-0.3, -0.75, 2.98], [-0.62, -1.95, 3.23], [-0.24, -3.33, 2.29], [2.09, 1.88, -0.01], [2.17, -0.17, 0.12], [0.31, 2.48, -1.77], [-1.41, 1.58, -3.55], [-1.81, -1.0, -3.26], [-1.18, -2.14, 4.13]],
 "forces": [[-0.05, -0.05, 0.05], [0.12, 0.39, 0.02], [1.71, 3.27, -0.46], [0.2, 0.33, 0.05], [-0.07, -0.03, -0.05], [0.0, 0.03, 0.0], [-0.03, -0.01, -0.02], [0.02, -0.06, 0.02], [0.05, -0.02, -0.09], [-0.01, -0.01, 0.01], [0.01, 0.0, 0.0], [0.0, 0.0, 0.0], [-2.14, -4.04, 0.47], [0.14, 0.2, -0.03], [0.02, 0.0, 0.01], [0.01, -0.01, 0.01], [0.02, 0.0, 0.02], [0.0, 0.01, 0.0]]}

C[C@H]1N[C@H]1C1CC1

{"atoms": ["C", "C", "N", "C", "C", "C", "C", "H", "H", "H", "H", "H", "H", "H", "H", "H", "H", "H"],
 "positions": [[-1.73, -1.58, 0.0], [-0.68, -1.15, -0.99], [-0.89, 0.15, -1.65], [0.26, -0.03, -0.75], [0.27, 0.77, 0.5], [1.28, 1.88, 0.63], [1.43, 0.62, 1.44], [-1.32, -2.31, 0.69], [-2.58, -2.03, -0.52], [-2.1, -0.72, 0.56], [-0.3, -1.95, -1.62], [-0.58, 0.11, -2.62], [1.23, -0.13, -1.21], [-0.7, 0.96, 0.94], [0.99, 2.78, 1.14], [1.96, 2.02, -0.2], [1.26, 0.67, 2.37], [2.21, -0.07, 1.16]],
 "forces": [[0.0, -0.02, 0.0], [0.0, 0.02, 0.0], [-0.01, 0.0, 0.01], [0.0, -0.01, -0.02], [0.04, 0.03, -0.04], [0.01, -0.02, -0.06], [1.23, -0.4, -6.45], [0.0, 0.01, 0.0], [0.0, 0.0, 0.0], [0.0, 0.01, 0.0], [0.0, -0.01, 0.0], [0.0, 0.0, -0.01], [0.0, 0.0, 0.0], [0.0, -0.01, 0.01], [0.0, -0.01, 0.01], [-0.01, 0.01, 0.01], [-1.24, 0.38, 6.64], [-0.01, 0.02, -0.09]]}